Conformers (computed, gas phase, atoms numbered as in the SMILES, hydrogens last, ±0.4 kJ/mol)

OB(O)N1N[C@@H](F)[C@@H]2CCCCC[C@@]21Cl:

conformer,shape,relative energy (kJ/mol)
1,H16-O1-B2-O3 -179°; O1-B2-O3-H17 -1°; O1-B2-N4-N5 6°,0.00
2,H16-O1-B2-O3 -179°; O1-B2-O3-H17 0°; O1-B2-N4-N5 7°,9.36
3,H16-O1-B2-O3 174°; O1-B2-O3-H17 -6°; O1-B2-N4-N5 1°,18.30
4,H16-O1-B2-O3 -180°; O1-B2-O3-H17 -173°; O1-B2-N4-N5 15°,22.43
5,H16-O1-B2-O3 -2°; O1-B2-O3-H17 -2°; O1-B2-N4-N5 9°,37.10

OB(O)N1N[C@@H](F)[C@H]2CCCCC[C@@]21Cl:

conformer,shape,relative energy (kJ/mol)
1,H16-O1-B2-O3 -5°; O1-B2-O3-H17 173°; O1-B2-N4-N5 179°,0.00
2,H16-O1-B2-O3 -6°; O1-B2-O3-H17 172°; O1-B2-N4-N5 180°,6.72
3,H16-O1-B2-O3 173°; O1-B2-O3-H17 -161°; O1-B2-N4-N5 11°,9.36
4,H16-O1-B2-O3 7°; O1-B2-O3-H17 -161°; O1-B2-N4-N5 24°,10.06

OB(O)N1N[C@@H](F)[C@H]2CCCCC[C@]21Cl:

conformer,shape,relative energy (kJ/mol)
1,H16-O1-B2-O3 -1°; O1-B2-O3-H17 177°; O1-B2-N4-N5 177°,0.00
2,H16-O1-B2-O3 -1°; O1-B2-O3-H17 177°; O1-B2-N4-N5 171°,1.66
3,H16-O1-B2-O3 -175°; O1-B2-O3-H17 4°; O1-B2-N4-N5 -4°,10.82
4,H16-O1-B2-O3 162°; O1-B2-O3-H17 -3°; O1-B2-N4-N5 166°,30.21
5,H16-O1-B2-O3 2°; O1-B2-O3-H17 4°; O1-B2-N4-N5 175°,32.10

OB(O)N[C@@H](Cc1ccn[nH]1)C(F)F:

conformer,shape,relative energy (kJ/mol)
1,H15-O1-B2-O3 -6°; O1-B2-O3-H16 160°; O1-B2-N4-C5 172°; B2-N4-C5-C6 96°; N4-C5-C6-C7 -63°,0.00
2,H15-O1-B2-O3 -5°; O1-B2-O3-H16 -6°; O1-B2-N4-C5 -3°; B2-N4-C5-C6 115°; N4-C5-C6-C7 -59°; hydrogen bond N11-H···O1 2.14 Å,12.35
3,H15-O1-B2-O3 4°; O1-B2-O3-H16 -164°; O1-B2-N4-C5 -170°; B2-N4-C5-C6 146°; N4-C5-C6-C7 -68°,13.16
4,H15-O1-B2-O3 -1°; O1-B2-O3-H16 0°; O1-B2-N4-C5 1°; B2-N4-C5-C6 116°; N4-C5-C6-C7 -169°,17.02
5,H15-O1-B2-O3 1°; O1-B2-O3-H16 -1°; O1-B2-N4-C5 2°; B2-N4-C5-C6 121°; N4-C5-C6-C7 -61°,19.41

OB(O)N[C@@H]1CCCCN1:

conformer,shape,relative energy (kJ/mol)
1,H11-O1-B2-O3 170°; O1-B2-O3-H12 -4°; O1-B2-N4-C5 -15°; B2-N4-C5-C6 177°; N4 on C5 equatorial; hydrogen bond O1-H···N10 1.98 Å,0.00
2,H11-O1-B2-O3 -1°; O1-B2-O3-H12 179°; O1-B2-N4-C5 -7°; B2-N4-C5-C6 53°; N4 on C5 equatorial,29.45
3,H11-O1-B2-O3 -1°; O1-B2-O3-H12 0°; O1-B2-N4-C5 8°; B2-N4-C5-C6 -59°; N4 on C5 equatorial,32.68
4,H11-O1-B2-O3 2°; O1-B2-O3-H12 3°; O1-B2-N4-C5 -180°; B2-N4-C5-C6 -99°,46.57
5,H11-O1-B2-O3 -3°; O1-B2-O3-H12 -1°; O1-B2-N4-C5 1°; B2-N4-C5-C6 -134°,47.19

OB(O)N[C@@H]1CCCCO1:

conformer,shape,relative energy (kJ/mol)
1,H11-O1-B2-O3 -165°; O1-B2-O3-H12 5°; O1-B2-N4-C5 7°; B2-N4-C5-C6 74°; N4 on C5 equatorial; hydrogen bond O1-H···O10 2.01 Å,0.00
2,H11-O1-B2-O3 1°; O1-B2-O3-H12 0°; O1-B2-N4-C5 11°; B2-N4-C5-C6 -148°; N4 on C5 equatorial,10.65
3,H11-O1-B2-O3 2°; O1-B2-O3-H12 2°; O1-B2-N4-C5 6°; B2-N4-C5-C6 -150°; N4 on C5 axial,17.03
4,H11-O1-B2-O3 -3°; O1-B2-O3-H12 -3°; O1-B2-N4-C5 165°; B2-N4-C5-C6 55°; N4 on C5 equatorial,20.75